Conformers, calculated (gas phase, atoms numbered as in the SMILES, hydrogens last, ±0.4 kJ/mol):

CS(=O)(=O)[C@H]1CCC[C@@H]2CCCC[C@@H]2C1:

conformer	shape	relative energy (kJ/mol)
1	C1-S2-C5-C6 58°; C8 on C9 equatorial; C15 on C14 axial	0.00
2	C1-S2-C5-C6 -72°; C8 on C9 axial; C15 on C14 equatorial	0.26
3	C1-S2-C5-C6 166°; C8 on C9 axial; C15 on C14 equatorial	1.37
4	C1-S2-C5-C6 172°; C8 on C9 axial; C15 on C14 equatorial	2.82
5	C1-S2-C5-C6 67°; C8 on C9 axial; C15 on C14 equatorial	3.39

C=C[C@H](S/C=C/COC)C(=O)O:

conformer	shape	relative energy (kJ/mol)
1	C1-C2-C3-S4 -106°; C2-C3-S4-C5 -62°; C3-S4-C5-C6 -134°; C5-C6-C7-O8 -119°; C6-C7-O8-C9 72°	0.00
2	C1-C2-C3-S4 -112°; C2-C3-S4-C5 -58°; C3-S4-C5-C6 146°; C5-C6-C7-O8 -116°; C6-C7-O8-C9 71°	0.08
3	C1-C2-C3-S4 -111°; C2-C3-S4-C5 -56°; C3-S4-C5-C6 140°; C5-C6-C7-O8 128°; C6-C7-O8-C9 177°	0.56
4	C1-C2-C3-S4 119°; C2-C3-S4-C5 -59°; C3-S4-C5-C6 176°; C5-C6-C7-O8 124°; C6-C7-O8-C9 177°	3.37

C=C[C@H](S/C=C\COC)C(=O)O:

conformer	shape	relative energy (kJ/mol)
1	C1-C2-C3-S4 -109°; C2-C3-S4-C5 -57°; C3-S4-C5-C6 144°; C5-C6-C7-O8 -132°; C6-C7-O8-C9 71°	0.00
2	C1-C2-C3-S4 -114°; C2-C3-S4-C5 179°; C3-S4-C5-C6 139°; C5-C6-C7-O8 -126°; C6-C7-O8-C9 70°	2.25
3	C1-C2-C3-S4 -14°; C2-C3-S4-C5 -60°; C3-S4-C5-C6 158°; C5-C6-C7-O8 -146°; C6-C7-O8-C9 -178°	4.43
4	C1-C2-C3-S4 -116°; C2-C3-S4-C5 74°; C3-S4-C5-C6 -150°; C5-C6-C7-O8 148°; C6-C7-O8-C9 180°	6.62
5	C1-C2-C3-S4 -119°; C2-C3-S4-C5 71°; C3-S4-C5-C6 -179°; C5-C6-C7-O8 121°; C6-C7-O8-C9 -70°	7.00